**Calculated geometry (gas phase, Å, at the energy minimum)**

26
C11H13FO
H 1.51 0.14 -3.81
C -0.11 1.07 2.74
H 1.23 -2.53 1.70
C -1.13 -0.08 -1.00
F -0.71 -1.00 -4.47
C 0.56 0.01 1.85
H 0.63 1.66 3.28
C 1.05 0.58 -1.75
O -0.27 -1.11 1.75
H -1.87 -0.17 -0.22
C -1.41 -0.60 -2.26
H 1.36 1.60 0.60
C -0.44 -0.51 -3.25
H -0.35 -3.01 1.05
H -1.63 1.47 1.22
C 0.79 0.08 -3.02
H -0.84 0.67 3.44
H 1.58 -0.30 2.10
H -0.57 2.87 1.45
C 0.44 1.02 0.65
C 0.11 0.51 -0.72
H 2.01 1.04 -1.55
C -0.62 1.78 1.48
H 0.70 -1.94 0.10
H -2.36 -1.06 -2.48
C 0.37 -2.20 1.11

Structure: CO[C@@H]1CC[C@@H]1c1ccc(F)cc1